# Computed tautomeric equilibria (isolated molecules, 298.15 K, ±0.4 to 0.9 kcal/mol)

| tautomer A | tautomer B | ΔH (A to B) (kcal/mol) | ΔG (A to B) (kcal/mol) |
| --- | --- | --- | --- |
| CCOC1(Cl)CCC2(O)N([Si](C)(C)CBr)CN(C(N)=O)C12C | CCOC1(Cl)CCC2(O)N([Si](C)(C)CBr)CN(C(=N)O)C12C | 21.6 | 20.7 |
| CC(=O)CC(O)C(F)F | CC(O)=CC(O)C(F)F | 9.9 | 10.4 |
| CC(=O)CC(O)C(F)F | C=C(O)CC(O)C(F)F | 12.2 | 13.1 |
| CC(=O)c1cnc(Cc2ccccc2)cn1 | CC(O)=c1cnc(=Cc2ccccc2)cn1 | 15.2 | 15.8 |
| CC(=O)c1cnc(Cc2ccccc2)cn1 | C=C(O)C1C=NC(=Cc2ccccc2)C=N1 | 34.5 | 35.3 |
| CC(=O)c1cnc(Cc2ccccc2)cn1 | CC(=O)C1=CNC(=Cc2ccccc2)C=N1 | 12.7 | 12.8 |
| CC(=O)c1cnc(Cc2ccccc2)cn1 | C=C(O)C1=CNC(=Cc2ccccc2)C=N1 | 25.7 | 26.5 |